# Electron affinities of radicals, calculated (gas phase, 298.15 K, ±0.02 eV)

radical,anion,electron affinity (eV)
CC(C)(C)c1nsnc1N[NH],CC(C)(C)c1nsnc1N[NH-],0.893
CC(C)(C)c1nsnc1[N]N,CC(C)(C)c1nsnc1[N-]N,1.635
C#Cc1cccc2cc([O])[nH]c12,C#Cc1cccc2cc([O-])[nH]c12,2.268
C#Cc1cccc2c1[N]C(O)=C2,C#Cc1cccc2cc(O)[n-]c12,2.603
C[N]C(=O)OCc1ccccc1,C[N-]C(=O)OCc1ccccc1,2.707
[C]#Cc1cccc2cc(O)[nH]c12,[C-]#Cc1cccc2cc(O)[nH]c12,3.157